Geometry (computed, gas phase, Å, at the energy minimum):

44
C13H21N3O6S
O -2.653 -0.535 0.531
H -0.133 -1.557 -0.004
H -4.976 3.688 1.119
O 2.872 -4.115 1.252
O -4.681 2.804 -0.719
H -0.145 -0.972 1.648
C -4.161 3.476 0.429
C 5.250 -4.755 2.044
H 5.316 -0.996 2.173
H -2.290 3.072 1.506
H 4.958 -5.800 2.118
H -1.111 1.278 -2.334
H 5.669 -2.250 0.176
H -3.712 4.417 0.107
C -2.853 2.336 -3.027
S 4.231 -4.061 0.787
C 0.098 -0.691 0.620
C 3.795 -1.241 0.804
C -3.975 1.583 -0.931
H -3.563 1.850 1.741
H -0.825 3.000 -2.627
H 2.026 -2.315 1.064
H -0.145 1.297 -0.033
C -2.648 1.767 -0.193
C -1.997 0.443 0.203
C -3.831 1.342 -2.419
O -1.744 2.617 -0.884
H -3.261 3.346 -2.969
H 6.291 -4.674 1.741
C -3.115 2.545 1.032
N 4.545 -1.628 1.994
H -2.665 2.106 -4.076
H -4.815 1.413 -2.882
O 4.580 -4.634 -0.477
N 2.394 -1.410 0.811
N -0.651 0.458 0.205
H -3.469 0.321 -2.568
H 5.055 -4.230 2.974
C 4.756 -2.369 0.746
C -1.551 2.280 -2.258
O 1.981 0.741 0.217
H 4.080 -0.334 0.292
C 1.575 -0.366 0.525
H -4.504 0.752 -0.459
SMILES: CS(=O)(=O)[C@@H]1N[C@@H]1NC(=O)CNC(=O)[C@]12CCO[C@H]1CCCO2